## Reaction energies, computed (gas phase, 298.15 K, ±3 kJ/mol)

reaction: reaction enthalpy (kJ/mol)
CS(=O)(=O)NCS + O=C=O → O=C(O)CS(=O)(=O)NCS: 48
CCS(=O)(=O)NCS + O=CO → O=C(O)CS(=O)(=O)NCS + C: -17
C=O + CCNS(=O)(=O)CC(F)(F)F → O=CCNS(=O)(=O)CC(F)(F)F + C: -39
O=S(=O)(CC(F)(F)F)NCC=NO + O → O=CCNS(=O)(=O)CC(F)(F)F + NO: 52
O=CCNS(=O)(=O)CC1(Cl)CC1 + Cl → O=CCNS(=O)(=O)CC1CC1 + ClCl: 111
CN=CCNS(=O)(=O)CC1CC1 + O → O=CCNS(=O)(=O)CC1CC1 + CN: 23
N#CC(O)CNS(=O)(=O)CC=O → O=CCNS(=O)(=O)CC=O + C#N: 61
O=CCNS(=O)(=O)C(Cl)C=O + Cl → O=CCNS(=O)(=O)CC=O + ClCl: 94
CN=CCNS(=O)(=O)CCc1ccccc1 + O → O=CCNS(=O)(=O)CCc1ccccc1 + CN: 24
O=C(O)CNS(=O)(=O)CCc1ccccc1 + O → O=CCNS(=O)(=O)CCc1ccccc1 + OO: 367
O=CCNS(=O)(=O)C(F)Cl + Cl → O=CCNS(=O)(=O)CF + ClCl: 111
C=O + CCNS(=O)(=O)CF → O=CCNS(=O)(=O)CF + C: -41